Computed geometry (isolated molecules, Å, at the energy minimum)

C[C@H](OS(C)(=O)=O)C1CCC1, C7H14O3S:

Rotational constants (GHz): 1.865, 0.594, 0.516

25
C[C@H](OS(C)(=O)=O)C1CCC1
H -0.042 2.784 -0.391
H 2.365 2.512 1.484
H 2.429 3.049 -0.203
H -2.155 0.150 1.591
H -0.074 3.069 1.360
C -0.159 -3.625 -0.579
S -0.524 -2.045 -1.246
H 1.744 0.757 -0.960
C 0.379 2.477 0.568
C -0.742 0.204 -0.021
H -0.708 0.466 -1.081
H -2.864 -0.128 -0.011
H 0.828 -3.593 -0.128
H 0.351 0.641 1.757
H -2.367 1.502 0.471
C 1.920 2.393 0.498
C -2.123 0.443 0.543
H -0.923 -3.883 0.146
C 1.778 0.902 0.119
O -0.432 -1.227 0.098
H -0.174 -4.317 -1.417
O -1.867 -2.021 -1.728
C 0.351 0.937 0.706
O 0.526 -1.640 -2.124
H 2.482 0.193 0.548

C[Si](C)(C)c1ccc(CO)cc1, C10H16OSi:

Rotational constants (GHz): 1.882, 0.375, 0.352

28
C[Si](C)(C)c1ccc(CO)cc1
H -0.450 -3.093 1.130
C -1.098 -1.612 -2.532
H -1.793 1.057 0.714
C -0.145 -0.075 -0.081
C -0.426 -3.105 0.039
O 3.412 2.907 1.936
C 1.423 2.122 0.763
C -2.925 -1.339 -0.092
C 2.019 1.021 0.144
C 1.246 -0.055 -0.267
H 3.118 2.371 2.676
H -3.523 -2.195 -0.408
H -0.072 -1.724 -2.884
H 2.648 3.825 0.329
H -0.425 2.958 1.450
H -1.676 -2.455 -2.914
H -0.978 -3.983 -0.302
H 1.646 3.993 1.769
H 1.737 -0.895 -0.745
C 2.262 3.293 1.198
H -2.986 -1.272 0.995
H 0.613 -3.226 -0.269
H -3.384 -0.443 -0.512
H 3.091 1.014 -0.002
C 0.048 2.115 0.962
H -1.501 -0.698 -2.972
Si -1.159 -1.538 -0.666
C -0.725 1.033 0.542

COC(=C=O)CCCO, C6H10O3:

Rotational constants (GHz): 2.432, 1.121, 0.862

19
COC(=C=O)CCCO
O 1.758 2.690 -0.924
C 0.528 1.416 2.030
H -0.953 -1.733 -2.069
O -1.206 -1.975 0.663
O -0.296 0.759 1.084
C -0.042 -1.969 -0.144
H 0.445 2.501 1.924
H -0.707 0.758 -2.206
H 0.721 -1.190 -1.979
C -0.729 0.232 -1.252
C -0.232 -1.203 -1.444
H -1.243 -1.115 1.091
H 0.805 -1.556 0.411
H 0.187 -3.011 -0.365
H -1.771 0.223 -0.925
C 0.951 1.913 -0.576
C 0.035 1.024 -0.236
H 1.571 1.118 1.904
H 0.177 1.119 3.012

CC/C=C/C=C/C=C/C(C)(C)C, C12H20:

Rotational constants (GHz): 3.335, 0.215, 0.215

32
CC/C=C/C=C/C=C/C(C)(C)C
C 4.485 -2.359 1.662
C -3.765 0.916 -2.074
H 5.383 -4.262 2.203
H 0.909 -0.247 -1.266
H 3.690 -4.373 1.715
H -4.722 1.433 -2.152
C -2.766 1.755 -1.271
H -1.013 0.852 -2.238
H 2.871 -1.357 -0.302
H -3.931 -0.050 -1.596
H -1.868 3.727 -1.426
H 4.110 -3.730 3.300
H 5.248 -1.787 2.195
H -4.266 2.522 0.070
C -0.769 0.601 -0.182
H 0.796 -0.367 1.791
C -1.446 1.034 -1.256
C 3.175 -1.645 1.752
H -1.165 0.761 0.814
H 2.768 -1.494 2.748
C 1.199 -0.526 0.795
C 4.415 -3.766 2.254
C 2.473 -1.206 0.697
H -2.185 2.960 -2.984
C -3.316 1.991 0.131
H -2.631 2.592 0.729
C -2.572 3.102 -1.974
H -3.490 1.048 0.651
H -3.394 0.735 -3.084
H 4.797 -2.408 0.617
H -3.522 3.634 -2.047
C 0.503 -0.086 -0.271

CC/C=C/C=C\C=C/C(C)(C)C, C12H20:

Rotational constants (GHz): 2.857, 0.259, 0.255

32
CC/C=C/C=C\C=C/C(C)(C)C
H 1.081 1.809 -6.360
C 0.187 0.596 -4.796
H 1.228 -0.740 -0.298
C -0.611 0.754 -3.543
C 0.169 -0.806 3.053
C 0.901 -0.936 1.731
H -0.691 1.174 2.695
H -1.967 1.030 -1.281
H -1.413 0.368 0.899
H 1.225 -2.492 3.924
H -1.009 -2.607 2.777
C -1.167 -1.556 3.021
C -0.058 0.664 3.419
H 1.098 0.038 -4.576
H -0.383 0.004 -5.516
H -1.648 -1.502 3.999
C -1.018 0.528 -1.135
H -0.368 2.513 -5.645
C 0.536 1.943 -5.427
H -0.536 0.735 4.397
H 1.150 2.537 -4.753
H 1.867 -1.427 1.793
H 2.006 -0.932 4.204
H 0.554 -1.368 5.111
H 0.739 -0.159 -2.240
C 1.042 -1.438 4.139
H 0.892 1.197 3.464
H -1.852 -1.144 2.283
C -0.696 0.146 0.122
C -0.218 0.340 -2.329
H -1.569 1.260 -3.636
C 0.528 -0.532 0.502

C=CCCC(O)(O)c1ccc(Cl)cc1, C11H13ClO2:

Rotational constants (GHz): 2.036, 0.244, 0.236

27
C=CCCC(O)(O)c1ccc(Cl)cc1
O 0.758 -1.514 -0.720
H -1.005 -1.400 -2.457
C 2.735 2.152 2.002
C 2.185 0.822 0.090
H 2.433 0.442 -0.892
C -1.586 -0.576 -2.045
H 1.228 -2.009 -0.042
C -0.692 0.285 -1.148
C -2.806 -1.108 -1.356
C 1.557 1.770 2.626
C 3.061 1.684 0.735
H -1.908 0.048 -2.882
H 0.060 0.778 -1.765
H -2.450 -3.164 -1.647
H -1.275 1.067 -0.659
O -0.829 -1.041 0.896
C 0.994 0.426 0.697
Cl 3.821 3.229 2.816
H -1.506 -1.533 0.417
H -4.001 -2.732 -0.736
C -3.102 -2.404 -1.236
H -0.232 0.600 2.442
H 3.985 1.992 0.269
H -3.480 -0.372 -0.929
C 0.686 0.908 1.966
C 0.045 -0.490 -0.054
H 1.326 2.140 3.613